## Calculated geometry (gas phase, Å, at the energy minimum)

### CN(C)/C=C/C=C\C=C\c1ccc(C#N)cc1, C15H16N2

Rotational constants (GHz): 1.066, 0.133, 0.119

33
CN(C)/C=C/C=C\C=C\c1ccc(C#N)cc1 C15H16N2
C 1.005 -0.324 -2.783
H -1.183 0.406 1.283
C 0.611 0.757 2.476
C 2.074 -1.049 -4.817
H -4.768 0.741 4.407
H 2.615 0.722 1.864
C -3.751 0.354 4.427
H 0.101 -0.049 -2.258
H -3.250 0.745 5.310
H 0.352 0.140 -0.172
C -3.659 0.412 1.988
N -3.044 0.788 3.239
C 2.381 0.083 -0.716
C 3.314 -1.003 -4.180
C 1.586 0.600 1.549
C 0.918 -0.702 -4.110
C 1.983 -1.446 -6.190
C 3.389 -0.621 -2.850
H -0.040 -0.730 -4.610
C -1.674 0.794 3.301
N 1.907 -1.770 -7.300
H -3.451 -0.632 1.722
H -1.281 0.987 4.293
H -3.291 1.053 1.189
H 4.207 -1.268 -4.727
H 3.400 0.190 -0.358
H -3.794 -0.738 4.507
H -4.735 0.545 2.070
C 2.241 -0.284 -2.121
H 4.352 -0.591 -2.358
H 0.922 0.998 3.487
C 1.374 0.265 0.163
C -0.810 0.629 2.272

### C#C[C@]1(SCC[P@](C)c2nc(OC(F)(F)F)no2)C[C@H](C)OCN1, C13H17F3N3O3PS

Rotational constants (GHz): 0.288, 0.130, 0.106

41
C#C[C@]1(SCC[P@](C)c2nc(OC(F)(F)F)no2)C[C@H](C)OCN1 C13H17F3N3O3PS
H 0.676 -1.236 3.238
C 0.580 0.663 -2.054
H 0.575 -2.192 -3.445
N -1.047 3.038 2.190
O -1.784 1.846 2.289
F 2.807 2.301 2.918
H 1.400 1.335 -3.898
C 0.050 -1.814 1.236
C 1.508 -1.795 -3.038
C 0.053 2.715 2.807
H 2.223 -1.334 -1.207
H -3.709 -0.213 2.174
H -0.834 -2.212 0.738
C -1.003 -1.202 -1.565
S 0.448 -0.218 0.477
C 0.895 0.438 -3.538
C -2.862 -0.862 1.959
H 0.875 -2.500 1.056
C -2.107 -1.648 -1.754
C -0.320 0.202 -4.422
H 1.451 1.132 -1.590
F 2.966 4.371 3.469
C -0.189 -1.673 2.735
H -0.993 1.057 -4.356
C -1.019 0.965 2.940
C 2.193 3.304 3.525
H -0.882 -0.683 -4.135
H -3.221 -1.891 1.949
H -2.449 -0.605 0.985
H 2.314 -2.495 -3.237
N 0.133 1.456 3.309
H 0.004 0.094 -5.455
C 0.329 -0.651 -1.292
H -0.269 1.336 -1.941
N 1.349 -1.656 -1.610
O 1.027 3.646 2.904
P -1.649 -0.700 3.322
H -0.318 -2.674 3.154
H -3.078 -2.036 -1.941
F 2.007 2.980 4.794
O 1.871 -0.593 -3.690